**Calculated geometry (isolated molecules, Å, at the energy minimum)**

36
C12H22ClN
H -0.6117 -3.7433 1.2989
H -4.0628 2.1891 -0.2693
H 2.6947 -1.1286 1.0844
C 1.0669 -2.4856 0.9344
C 1.6109 -1.0557 0.9777
H 3.1881 0.8533 0.1362
C -1.4108 -1.8894 0.5716
C -0.3795 -2.6783 1.3713
H 3.2909 -0.2087 -1.2573
H 2.4870 1.5395 -2.6633
H -2.0672 2.2005 0.9231
H -1.1906 -1.9939 -0.4951
C 2.2205 1.6868 -1.6182
C -1.5267 -0.3995 0.9445
H -3.4801 1.2350 -1.4446
C -2.0557 1.8201 -0.0982
H 0.3459 2.8140 -1.3936
C 2.6444 0.4993 -0.7396
H 0.1923 1.3138 -2.3015
H 2.7062 2.6022 -1.2873
H -2.3855 -2.3563 0.7175
H -1.6612 2.6177 -0.7331
C 1.3534 -0.1860 -0.2647
C 0.6968 1.7876 -1.4553
H 1.2655 -0.5425 1.8761
H -0.9393 -0.1814 1.8385
H -0.4751 -2.4150 2.4289
H 1.1910 -2.8807 -0.0791
C 0.3373 0.9733 -0.2071
Cl 0.7356 2.0060 1.2417
H 1.6937 -3.1065 1.5781
H 0.9881 -0.8269 -1.0769
H -1.3341 0.1079 -1.1256
H -2.5645 -0.1905 1.1985
C -1.1440 0.5913 -0.1579
N -3.4205 1.4311 -0.4537
SMILES: NC[C@@H]1CCCCC[C@@H]2CCC[C@]21Cl

36
C12H22ClN
C 1.2753 -0.0818 1.8151
Cl -1.7892 0.9103 1.4407
H -0.0052 -2.6777 2.2949
H -2.7564 -2.0299 1.7321
N -2.7554 1.6457 -1.5686
H -1.8359 -3.2664 0.8969
H -1.8175 -0.0027 -2.4105
H 2.9175 0.5318 -1.8573
H 0.8255 0.8199 2.2379
H -2.7876 -0.9972 -0.4143
H 3.2933 0.5728 1.7454
H 0.6165 0.1232 -2.7068
C -0.8759 -0.1615 0.2664
C -0.6020 -1.8180 1.9927
C 0.8150 0.1761 -1.6338
H 1.5962 -0.6862 2.6674
H 1.0286 -0.8480 -1.3330
H 2.9174 -0.6028 0.5125
C 2.3852 1.4371 0.0149
H -1.0849 1.5373 -2.7715
C -1.8025 -1.3235 -0.0880
C -0.4353 0.7212 -0.9174
C 2.5306 0.2880 1.0186
H 1.9303 1.9683 -2.0010
H -1.3402 -1.8571 -0.9235
H 3.3238 1.9934 -0.0184
H 0.7195 -1.5416 0.3650
H -0.8911 -1.2843 2.8973
H -2.5250 2.5582 -1.1962
H 1.6415 2.1419 0.3949
C -1.5385 0.9554 -1.9666
C 2.0552 1.0466 -1.4258
C -1.8446 -2.2122 1.1677
H -0.1841 1.6980 -0.4989
H -3.2122 1.1564 -0.8115
C 0.2120 -0.8908 1.0826
SMILES: NC[C@@H]1CCCCC[C@H]2CCC[C@@]21Cl

36
C12H22ClN
H -0.5432 -2.9157 0.0939
H -0.7795 -2.5969 -1.6176
H 1.6320 -2.5471 0.2069
H 0.1068 0.5515 1.8756
H -2.2680 1.2920 0.7658
C 1.3055 0.7768 0.0602
C 1.4902 -1.5584 0.6348
H -3.0755 -2.2864 -1.1649
H -2.2349 1.9620 -1.8786
C -1.5068 0.0334 -1.3932
H -1.0931 -0.5851 0.6141
C -1.4618 1.5531 -1.2260
H -2.3461 2.9286 0.1732
C -0.4504 2.4399 0.9856
H 0.0580 3.2373 0.4344
C 2.8169 -0.8794 1.0231
C -1.7053 2.0459 0.2077
C 0.5747 1.3482 1.2919
H -1.1874 -0.2319 -2.4037
H 1.3259 1.7907 1.9498
H 3.6757 -1.4604 0.6941
H 1.2144 1.4790 -0.7651
H -2.6775 -3.5208 -0.2027
H 0.8451 -1.6699 1.5092
H -2.5548 -0.2600 -1.3031
C -0.7365 -0.8249 -0.3914
H -0.7646 2.8796 1.9352
C 0.7804 -0.6166 -0.3523
Cl 1.4577 -0.9568 -2.0165
C 2.7862 0.5019 0.3491
H 3.2264 1.2838 0.9664
C -1.0950 -2.2991 -0.6127
H -0.5218 1.9562 -1.6025
H 2.8883 -0.7859 2.1061
H 3.3377 0.4704 -0.5884
N -2.5197 -2.5350 -0.3583
SMILES: NC[C@@H]1CCCCC[C@H]2CCC[C@]21Cl